Tautomeric equilibria (calculated, isolated molecules, 298.15 K, from a machine-learned potential, ±0.02 eV)

tautomer A	tautomer B	ΔH (A to B) (eV)	ΔG (A to B) (eV)
COC(=O)C1C=CCCC1[SiH3]	COC(O)=C1C=CCCC1[SiH3]	0.916	0.907
COC(=O)C1C=CCCC1c1ccc(C)cc1	COC(O)=C1C=CCCC1c1ccc(C)cc1	0.925	0.923
COC(=O)C1CCC=CC1C#N	COC(O)=C1CCC=CC1C#N	1.172	1.151